Bond strengths, computed (isolated molecules, 298.15 K, from a machine-learned potential, ±2 kJ/mol)

COc1cocc1C#N

bond,radicals formed,bond dissociation enthalpy (kJ/mol)
C-O,[CH3] + N#Cc1cocc1[O],261
C-H,[CH2]Oc1cocc1C#N + [H],415
C-O,C[O] + N#Cc1[c]coc1,445
C-H,COc1co[c]c1C#N + [H],505
C-H,COc1[c]occ1C#N + [H],509
C-C,COc1[c]coc1 + [C]#N,590

COc1cocc1C(=O)O

bond,radicals formed,bond dissociation enthalpy (kJ/mol)
C-O,[CH3] + [O]c1cocc1C(=O)O,247
C-H,[CH2]Oc1cocc1C(=O)O + [H],413
C-O,C[O] + O=C(O)c1[c]coc1,438
C-O,COc1cocc1[C]=O + [OH],453
O-H,COc1cocc1C([O])=O + [H],459
C-C,COc1[c]coc1 + O=[C]O,474
C-H,COc1co[c]c1C(=O)O + [H],504
C-H,COc1[c]occ1C(=O)O + [H],507

COc1cocc1C(C)(C)C

bond,radicals formed,bond dissociation enthalpy (kJ/mol)
C-O,[CH3] + CC(C)(C)c1cocc1[O],245
C-C,COc1cocc1[C](C)C + [CH3],328
C-H,[CH2]Oc1cocc1C(C)(C)C + [H],411
C-H,[CH2]C(C)(C)c1cocc1OC + [H],430
C-O,C[O] + CC(C)(C)c1[c]coc1,439
C-C,COc1[c]coc1 + C[C](C)C,455
C-H,COc1co[c]c1C(C)(C)C + [H],498
C-H,COc1[c]occ1C(C)(C)C + [H],502